**Bond lengths and angles (computed, gas phase, atoms numbered as in the SMILES, hydrogens last)**

**C[P@](CS)NS(=O)(=O)c1nn[nH]n1**

bond: length (Å)
C1-P2: 1.827
P2-C3: 1.836
C3-S4: 1.813
P2-N5: 1.744
N5-S6: 1.614
S6=O7: 1.421
S6=O8: 1.421
S6-C9: 1.771
C9:N10: 1.352
N10:N11: 1.307
N11:N12: 1.320
N12:N13: 1.320
N13:C9: 1.323
C1-H14: 1.089
C1-H15: 1.089
C1-H16: 1.090
C3-H17: 1.089
C3-H18: 1.088
S4-H19: 1.339
N5-H20: 1.010
N12-H21: 1.007

angle: value (degrees)
C1-P2-C3: 99.9
C1-P2-N5: 102.6
C3-P2-N5: 101.2
P2-C3-S4: 108.8
P2-N5-S6: 129.9
N5-S6-O7: 108.8
N5-S6-O8: 108.1
N5-S6-C9: 103.5
O7-S6-O8: 122.5
O7-S6-C9: 106.3
O8-S6-C9: 106.0
S6-C9-N10: 123.1
S6-C9-N13: 123.6
N10-C9-N13: 113.3

**O=[N+]([O-])c1ccc([C@H](Br)CCl)cc1**

bond: length (Å)
O1=N2: 1.222
N2-O3: 1.222
N2-C4: 1.469
C4:C5: 1.384
C5:C6: 1.389
C6:C7: 1.392
C7-C8: 1.499
C8-Br9: 1.962
C8-C10: 1.515
C10-Cl11: 1.784
C7:C12: 1.396
C12:C13: 1.385
C13:C4: 1.388
C5-H14: 1.078
C6-H15: 1.081
C8-H16: 1.086
C10-H17: 1.085
C10-H18: 1.086
C12-H19: 1.081
C13-H20: 1.078

angle: value (degrees)
O1-N2-O3: 124.9
O1-N2-C4: 117.5
O3-N2-C4: 117.6
N2-C4-C5: 118.8
N2-C4-C13: 118.8
C5-C4-C13: 122.4
C4-C5-C6: 118.3
C5-C6-C7: 120.7
C6-C7-C8: 119.5
C6-C7-C12: 119.6
C8-C7-C12: 121.0
C7-C8-Br9: 110.3
C7-C8-C10: 114.4
Br9-C8-C10: 106.3

**N[C@H]1CCO1**

bond: length (Å)
N1-C2: 1.414
C2-C3: 1.529
C3-C4: 1.530
C4-O5: 1.443
O5-C2: 1.462
N1-H6: 1.010
N1-H7: 1.011
C2-H8: 1.091
C3-H9: 1.085
C3-H10: 1.088
C4-H11: 1.088
C4-H12: 1.091

angle: value (degrees)
N1-C2-C3: 117.1
N1-C2-O5: 116.2
C3-C2-O5: 90.5
C2-C3-C4: 85.2
C3-C4-O5: 91.1
C4-O5-C2: 90.9

**CCc1cnc(NC)c(Br)c1**

bond: length (Å)
C1-C2: 1.527
C2-C3: 1.502
C3:C4: 1.384
C4:N5: 1.339
N5:C6: 1.332
C6-N7: 1.361
N7-C8: 1.446
C6:C9: 1.412
C9-Br10: 1.891
C9:C11: 1.374
C11:C3: 1.401
C1-H12: 1.090
C1-H13: 1.089
C1-H14: 1.089
C2-H15: 1.091
C2-H16: 1.092
C4-H17: 1.084
N7-H18: 1.003
C8-H19: 1.091
C8-H20: 1.086
C8-H21: 1.087
C11-H22: 1.082

angle: value (degrees)
C1-C2-C3: 112.5
C2-C3-C4: 122.2
C2-C3-C11: 121.5
C4-C3-C11: 116.3
C3-C4-N5: 125.0
C4-N5-C6: 118.6
N5-C6-N7: 117.8
N5-C6-C9: 120.5
N7-C6-C9: 121.7
C6-N7-C8: 120.6
C6-C9-Br10: 119.9
C6-C9-C11: 120.1
Br10-C9-C11: 120.0
C9-C11-C3: 119.5

**CN(C)[C@H]1C[N@@]1CC(=O)O**

bond: length (Å)
C1-N2: 1.455
N2-C3: 1.457
N2-C4: 1.423
C4-C5: 1.478
C5-N6: 1.463
N6-C7: 1.457
C7-C8: 1.520
C8=O9: 1.199
C8-O10: 1.340
N6-C4: 1.471
C1-H11: 1.088
C1-H12: 1.088
C1-H13: 1.099
C3-H14: 1.089
C3-H15: 1.099
C3-H16: 1.088
C4-H17: 1.091
C5-H18: 1.080
C5-H19: 1.083
C7-H20: 1.090
C7-H21: 1.090
O10-H22: 0.975

angle: value (degrees)
C1-N2-C3: 110.8
C1-N2-C4: 110.8
C3-N2-C4: 110.6
N2-C4-C5: 118.2
N2-C4-N6: 119.4
C5-C4-N6: 59.5
C4-C5-N6: 60.0
C5-N6-C7: 116.2
C5-N6-C4: 60.5
C7-N6-C4: 117.7
N6-C7-C8: 110.1
C7-C8-O9: 123.1
C7-C8-O10: 114.3
O9-C8-O10: 122.6